Acidities of C=C(C)CC(N)C#N, calculated (gas phase, 298.15 K, from a machine-learned potential, ±1.9 kJ/mol)

ion formed: atom | deprotonation enthalpy (kJ/mol)
C=C(C)C[C-](N)C#N: C | 1557
C=C(C)CC([NH-])C#N: N | 1570